## Calculated enthalpies of isomers (gas phase, 298.15 K)

### C9H11NO5 (±1 kJ/mol)

isomer,ΔH relative to the lowest isomer listed (kJ/mol)
O=[N+]([O-])C[C@H](O)[C@H](O)Oc1ccccc1,0
O=[N+]([O-])C[C@H](O)[C@@H](O)Oc1ccccc1,5

### C8H11BrO (±0.8 kJ/mol)

isomer,ΔH relative to the lowest isomer listed (kJ/mol)
O=C(/C=C/Br)CC1CCC1,0
O=C(/C=C\Br)CC1CCC1,11

### C11H11NO3 (±3 kJ/mol)

isomer,ΔH relative to the lowest isomer listed (kJ/mol)
C=C/C=C(\NC(C)=O)C(=O)c1ccco1,174
CC(=O)Oc1ccc2c(CO)c[nH]c2c1,34
N#CCCC(=O)OCOc1ccccc1,83
COc1ccc(CC(=C=O)C(N)=O)cc1,111
C=CCC(=O)Nc1cccc(C(=O)O)c1,0

### C6H10O4 (±0.8 kJ/mol)

isomer,ΔH relative to the lowest isomer listed (kJ/mol)
OC(O)(C[C@H]1CO1)[C@H]1CO1,0
OC(O)(C[C@H]1CO1)[C@@H]1CO1,1

### C11H16N4O2S (±1.2 kJ/mol)

isomer,ΔH relative to the lowest isomer listed (kJ/mol)
CO[C@]12CCCN[C@@]1(C(C)=O)NCc1snnc12,8
CO[C@]12CCCN[C@]1(C(C)=O)NCc1snnc12,0

### C11H13NO2 (±1 kJ/mol)

isomer,ΔH relative to the lowest isomer listed (kJ/mol)
CC(=O)OC/C=C\c1cccc(N)c1,6
CC(=O)OC/C=C/c1cccc(N)c1,0

### C14H24 (±1 kJ/mol)

isomer,ΔH relative to the lowest isomer listed (kJ/mol)
C1CCC[C@H]2[C@H](CC1)CC[C@@H]1CC[C@H]12,42
C1CCC[C@H]2[C@H](CC1)CC[C@H]1CC[C@@H]12,20
C1CCC[C@H]2[C@H](CC1)CC[C@@H]1CC[C@@H]12,0
C1CCC[C@H]2[C@H](CC1)CC[C@H]1CC[C@H]12,3

### C9H9NO2 (±0.9 kJ/mol)

isomer,ΔH relative to the lowest isomer listed (kJ/mol)
C#CCC(=O)/C=C\[C@H](O)CC#N,0
C#CCC(=O)/C=C/[C@H](O)CC#N,3